Bonds broken and formed (calculated, gas phase, 298.15 K, bond dissociation enthalpies in kJ/mol, ±2 kJ/mol)

CS(=O)(=O)C1CCN(CN)C1 + S -> CS(=O)(=O)C1CCN(S)C1 + CN
Broken: N-C in CS(=O)(=O)C1CCN(CN)C1 315.2, S-H in S 380.5
Formed: N-S in CS(=O)(=O)C1CCN(S)C1 253.5, C-H in CN 387.8
ΔH = 695.7 - 641.3 = 54.4 kJ/mol